Reaction energies (calculated, isolated molecules, 298.15 K, machine-learned potential, ±0.6 kcal/mol)

reaction: type, ΔH (kcal/mol), Gibbs energy of reaction (kcal/mol)
C=CCc1cccnc1 (3-allylpyridine) + Br (hydrogen bromide) → CC(Br)Cc1cccnc1: addition of hydrogen bromide to the C=C bond, -19.7, -8.6
C=CCc1cccnc1 (3-allylpyridine) + [H][H] (hydrogen) → CCCc1cccnc1: hydrogenation of the C=C bond, -30.4, -21.7
C=Cc1cccnc1C + BrBr (bromine) → Cc1ncccc1C(Br)CBr: addition of bromine to the C=C bond, -26.5, -14.9
C=Cc1cccnc1C + Cl (hydrogen chloride) → Cc1ncccc1C(C)Cl: addition of hydrogen chloride to the C=C bond, -14.0, -3.2
C=Cc1ncccc1O + O (water) → CC(O)c1ncccc1O: addition of water to the C=C bond, -13.5, -1.7
C=Cc1ncccc1O + O (water) → OCCc1ncccc1O: addition of water to the C=C bond, -11.6, 0.0
CC(=O)c1ccccn1 (2-acetylpyridine) + O[N+](=O)[O-] (nitric acid) → CC(=O)c1ccc([N+](=O)[O-])cn1 + O (water): nitration of the aromatic ring with nitric acid, -27.2, -25.9
CC(=O)c1ccccn1 (2-acetylpyridine) + CO (methanol) → COC(C)(O)c1ccccn1: addition of methanol to the carbonyl group, -9.2, 4.4
CC(C)c1ccccn1 (2-isopropylpyridine) + O[N+](=O)[O-] (nitric acid) → CC(C)c1cc([N+](=O)[O-])ccn1 + O (water): nitration of the aromatic ring with nitric acid, -28.7, -27.3
CC(C)c1ccccn1 (2-isopropylpyridine) + ClCl (chlorine) → CC(C)(Cl)c1ccccn1 + Cl (hydrogen chloride): chlorination of a saturated carbon, -30.9, -29.9
CC(C)c1cccnc1 (3-isopropylpyridine) + O[N+](=O)[O-] (nitric acid) → CC(C)c1cccnc1[N+](=O)[O-] + O (water): nitration of the aromatic ring with nitric acid, -27.5, -26.1
CC(C)c1cccnc1 (3-isopropylpyridine) + ClCl (chlorine) → CC(C)(Cl)c1cccnc1 + Cl (hydrogen chloride): chlorination of a saturated carbon, -30.7, -29.5